## Reaction energies, calculated (gas phase, 298.15 K, machine-learned potential, ±0.6 kcal/mol)

reaction                                                                          heat of reaction (kcal/mol)  Gibbs energy of reaction (kcal/mol)
N#CCNS(=O)(=O)CS + methane, C = acetonitrile, CC#N + CNS(=O)(=O)CS                -1.3                         -3.0
N#CCNS(=O)(=O)CS + chlorine, ClCl = N#CCNS(=O)(=O)C(S)Cl + hydrogen chloride, Cl  -20.9                        -20.8
N#CCNS(=O)(=O)CS + chlorine, ClCl = N#CC(Cl)NS(=O)(=O)CS + hydrogen chloride, Cl  -22.7                        -22.4
N#CCNS(=O)(=O)CS + water, O = NC(=O)CNS(=O)(=O)CS                                 -21.1                        -10.1